# Reaction thermochemistry, calculated (gas phase, 298.15 K, from a machine-learned potential, ±3 kJ/mol)

| reaction | type | ΔH (kJ/mol) | Gibbs energy of reaction (kJ/mol) |
| --- | --- | --- | --- |
| C=Cc1ccc2cc(C3CC3)oc2c1 + BrBr (bromine) = BrCC(Br)c1ccc2cc(C3CC3)oc2c1 | addition of bromine to the C=C bond | -112 | -62 |
| C=Cc1ccc2cc(C3CC3)oc2c1 + C=CC=C (1,3-butadiene) = C1=CCC(c2ccc3cc(C4CC4)oc3c2)CC1 | Diels-Alder reaction with 1,3-butadiene | -159 | -96 |
| C=Cc1ccc2cc(C3CC3)oc2c1 + O (water) = OCCc1ccc2cc(C3CC3)oc2c1 | addition of water to the C=C bond | -31 | 17 |
| C=Cc1ccc2cc(C3CC3)oc2c1 + C (methane) = C=C (ethylene) + Cc1ccc2cc(C3CC3)oc2c1 | exchange of groups with methane | 30 | 24 |
| C=Cc1ccc2cc(C=C)oc2c1 + ClCl (chlorine) = C=Cc1ccc2c(Cl)c(C=C)oc2c1 + Cl (hydrogen chloride) | chlorination of the aromatic ring | -114 | -112 |
| C=Cc1ccc2cc(C=C)oc2c1 + BrBr (bromine) = C=Cc1ccc2cc(C(Br)CBr)oc2c1 | addition of bromine to the C=C bond | -102 | -54 |
| C=Cc1ccc2cc(C=C)oc2c1 + O (water) = C=Cc1ccc2cc(C(C)O)oc2c1 | addition of water to the C=C bond | -33 | 13 |
| C=Cc1ccc2cc(C=C)oc2c1 + [H][H] (hydrogen) = C=Cc1cc2ccc(CC)cc2o1 | hydrogenation of the C=C bond | -117 | -81 |
| C=Cc1ccc2cc(CC)oc2c1 + C=CC=C (1,3-butadiene) = CCc1cc2ccc(C3CC=CCC3)cc2o1 | Diels-Alder reaction with 1,3-butadiene | -156 | -93 |
| C=Cc1ccc2cc(CC)oc2c1 + [H][H] (hydrogen) = CCc1ccc2cc(CC)oc2c1 | hydrogenation of the C=C bond | -117 | -81 |
| C=Cc1ccc2cc(CC)oc2c1 + O[N+](=O)[O-] (nitric acid) = C=Cc1ccc2c([N+](=O)[O-])c(CC)oc2c1 + O (water) | nitration of the aromatic ring with nitric acid | -120 | -113 |
| C=Cc1ccc2cc(CC)oc2c1 + Br (hydrogen bromide) = CCc1cc2ccc(C(C)Br)cc2o1 | addition of hydrogen bromide to the C=C bond | -68 | -22 |
| C=Cc1ccc2cc(CN)oc2c1 + Cl (hydrogen chloride) = NCc1cc2ccc(CCCl)cc2o1 | addition of hydrogen chloride to the C=C bond | -54 | -10 |
| C=Cc1ccc2cc(CN)oc2c1 + C (methane) = C=C (ethylene) + Cc1ccc2cc(CN)oc2c1 | exchange of groups with methane | 30 | 24 |
| C=Cc1ccc2cc(CN)oc2c1 + Br (hydrogen bromide) = CC(Br)c1ccc2cc(CN)oc2c1 | addition of hydrogen bromide to the C=C bond | -68 | -22 |
| C=Cc1ccc2cc(CN)oc2c1 + O[N+](=O)[O-] (nitric acid) = C=Cc1cc([N+](=O)[O-])c2cc(CN)oc2c1 + O (water) | nitration of the aromatic ring with nitric acid | -128 | -122 |